# Reaction thermochemistry (computed, isolated molecules, 298.15 K, machine-learned potential, ±0.6 kcal/mol)

reaction: type, heat of reaction (kcal/mol), Gibbs energy of reaction (kcal/mol)
- C=CCN=CCC(N)=O + BrBr (bromine) -> NC(=O)CC=NCC(Br)CBr: addition of bromine to the C=C bond, -27.8, -16.3
- C=CCN=CCCC + Br (hydrogen bromide) -> CCCC=NCC(C)Br: addition of hydrogen bromide to the C=C bond, -20.7, -9.5
- C=CCN=CCCN + O (water) -> NCCC=NCCCO: addition of water to the C=C bond, -9.6, 1.5